# Vibrations of FC(F)c1ccc(-c2cccs2)cc1, C11H8F2S, computed (isolated molecules, harmonic)

Vibrational wavenumbers, cm⁻¹: 20, 47, 55, 99, 158, 198, 231, 306, 374, 408, 419, 460, 496, 532, 566, 592, 640, 649, 690, 710, 752, 764, 820, 849, 853, 871, 900, 918, 976, 981, 990, 1040, 1070, 1100, 1106, 1112, 1143, 1207, 1239, 1259, 1290, 1311, 1337, 1388, 1394, 1405, 1445, 1474, 1545, 1583, 1618, 1666, 3084, 3183, 3190, 3206, 3212, 3212, 3226, 3256
Zero-point energy: 101.0 kcal/mol
Entropy at 298.15 K (vibrations below 60 cm^-1 counted as 60): 454.6 J/(mol K)
Rotational constants (GHz): 2.149, 0.258, 0.235